# Calculated acidities (isolated molecules, 298.15 K, from a machine-learned potential, ±0.6 kcal/mol)

## COC(=O)C1CCC(COc2onc3c2CCC3)C(N(C)C)C1

ion formed                                 atom  deprotonation enthalpy (kcal/mol)
COC(=O)[C-]1CCC(COc2onc3c2CCC3)C(N(C)C)C1  C     366.8

## COC(=O)C1CCC(F)OC1

ion formed             atom  deprotonation enthalpy (kcal/mol)
COC(=O)[C-]1CCC(F)OC1  C     363.1

## COC(=O)C1CCC(N)NC1

ion formed              atom  deprotonation enthalpy (kcal/mol)
COC(=O)[C-]1CCC(N)NC1   C     367.3
COC(=O)C1CCC(N)[N-]C1   N     378.6
COC(=O)C1CCC([NH-])NC1  N     387.6

## COC(=O)C1CCC(NS(=O)(=O)C2CSc3c(C)coc3C2)CC1

ion formed                                      atom  deprotonation enthalpy (kcal/mol)
COC(=O)C1CCC([N-]S(=O)(=O)C2CSc3c(C)coc3C2)CC1  N     336.5
COC(=O)C1CCC(NS(=O)(=O)[C-]2CSc3c(C)coc3C2)CC1  C     352.8
COC(=O)[C-]1CCC(NS(=O)(=O)C2CSc3c(C)coc3C2)CC1  C     361.5